Conformers, computed (isolated molecules, atoms numbered as in the SMILES, hydrogens last, from a machine-learned potential, ±0.1 kcal/mol):

C=Cc1cc(C(C)=O)[nH]n1:

| conformer | shape | relative energy (kcal/mol) |
| --- | --- | --- |
| 1 | C1-C2-C3-C4 0°; C4-C5-C6-C7 0° | 0.00 |
| 2 | C1-C2-C3-C4 180°; C4-C5-C6-C7 0° | 0.71 |
| 3 | C1-C2-C3-C4 0°; C4-C5-C6-C7 180° | 3.31 |
| 4 | C1-C2-C3-C4 -180°; C4-C5-C6-C7 -180° | 4.03 |

18
C=Cc1cc(C(C)=O)[nH]n1 conformer 1, 0.00 kcal/mol
C 0.2508 -3.3902 0.0302
C -0.4196 -2.6035 0.8755
C -0.4719 -1.1510 0.7873
C 0.1287 -0.2776 -0.1451
C -0.2607 0.9861 0.2525
C -0.0013 2.3390 -0.2626
C 0.8674 2.4602 -1.4815
O -0.4879 3.3016 0.3007
N -1.0361 0.8146 1.3479
N -1.1805 -0.4630 1.6936
H 0.8153 -2.9846 -0.7983
H 0.2495 -4.4626 0.1503
H -0.9774 -3.0320 1.6977
H 0.7530 -0.5294 -0.9837
H 0.9760 3.5076 -1.7428
H 0.4219 1.9135 -2.3122
H 1.8460 2.0223 -1.2863
H -1.4733 1.5489 1.8768

18
C=Cc1cc(C(C)=O)[nH]n1 conformer 2, 0.71 kcal/mol
C 1.3942 3.3909 0.8599
C 0.8754 2.5251 -0.0139
C 0.4839 1.1574 0.3122
C -0.0732 0.1980 -0.5567
C -0.2625 -0.9261 0.2263
C -0.7965 -2.2706 -0.0314
C -1.2603 -2.5727 -1.4274
O -0.8459 -3.0844 0.8721
N 0.1720 -0.5937 1.4625
N 0.6265 0.6538 1.5470
H 1.5549 3.1099 1.8907
H 1.6625 4.3906 0.5540
H 0.7202 2.8220 -1.0435
H -0.3023 0.3130 -1.6014
H -0.4344 -2.4479 -2.1274
H -1.6320 -3.5910 -1.4703
H -2.0464 -1.8765 -1.7187
H 0.1640 -1.1978 2.2662

18
C=Cc1cc(C(C)=O)[nH]n1 conformer 3, 3.31 kcal/mol
C 2.8045 2.3401 0.3815
C 1.6970 2.0599 1.0724
C 0.7197 1.0513 0.6856
C 0.7039 0.1903 -0.4304
C -0.4513 -0.5494 -0.2966
C -1.0031 -1.6122 -1.1551
C -2.3027 -2.2471 -0.7291
O -0.4176 -1.9515 -2.1618
N -1.0460 -0.1128 0.8466
N -0.3581 0.8539 1.4578
H 3.4912 3.1012 0.7185
H 3.0502 1.8186 -0.5333
H 1.4695 2.5935 1.9859
H 1.4179 0.1013 -1.2286
H -2.1934 -2.7133 0.2510
H -3.0904 -1.4955 -0.6607
H -2.5843 -3.0003 -1.4573
H -1.9070 -0.4278 1.2538

18
C=Cc1cc(C(C)=O)[nH]n1 conformer 4, 4.03 kcal/mol
C 3.0818 -0.6430 2.1210
C 1.9762 -1.2171 1.6413
C 0.9932 -0.5404 0.8005
C -0.1893 -1.0842 0.2665
C -0.7703 -0.0566 -0.4497
C -2.0181 -0.0233 -1.2292
C -2.3789 1.2716 -1.9131
O -2.7169 -1.0120 -1.3091
N 0.0652 1.0065 -0.3105
N 1.1366 0.7430 0.4378
H 3.3109 0.3897 1.9013
H 3.7698 -1.1998 2.7386
H 1.7589 -2.2524 1.8703
H -0.5781 -2.0804 0.3756
H -1.5938 1.5642 -2.6114
H -3.3101 1.1372 -2.4531
H -2.4967 2.0703 -1.1798
H -0.0404 1.9266 -0.6970

C=Cc1cc(C(C)C)n[nH]1:

| conformer | shape | relative energy (kcal/mol) |
| --- | --- | --- |
| 1 | C1-C2-C3-C4 -180°; C4-C5-C6-C7 -61° | 0.00 |
| 2 | C1-C2-C3-C4 0°; C4-C5-C6-C7 62° | 0.20 |
| 3 | C1-C2-C3-C4 180°; C4-C5-C6-C7 118° | 0.33 |

C=Cc1cc(CO)[nH]n1:

| conformer | shape | relative energy (kcal/mol) |
| --- | --- | --- |
| 1 | C1-C2-C3-C4 1°; C4-C5-C6-O7 138°; C5-C6-O7-H16 -62° | 0.00 |
| 2 | C1-C2-C3-C4 0°; C4-C5-C6-O7 -180°; C5-C6-O7-H16 -178° | 0.71 |
| 3 | C1-C2-C3-C4 -178°; C4-C5-C6-O7 -138°; C5-C6-O7-H16 62° | 0.94 |
| 4 | C1-C2-C3-C4 180°; C4-C5-C6-O7 -179°; C5-C6-O7-H16 -178° | 1.61 |
| 5 | C1-C2-C3-C4 1°; C4-C5-C6-O7 41°; C5-C6-O7-H16 48° | 1.65 |

17
C=Cc1cc(CO)[nH]n1 conformer 1, 0.00 kcal/mol
C -1.1172 2.4759 -1.9057
C -0.2287 1.4913 -2.0629
C 0.1403 0.5361 -1.0281
C -0.3330 0.4123 0.3019
C 0.3524 -0.6579 0.8262
C 0.3391 -1.3008 2.1718
O 0.3653 -2.7185 2.0870
N 1.1641 -1.1036 -0.1616
N 1.0472 -0.4036 -1.3009
H -1.6322 2.6314 -0.9674
H -1.3480 3.1508 -2.7157
H 0.2765 1.3555 -3.0103
H -1.0658 1.0166 0.8065
H -0.5276 -0.9428 2.7301
H 1.2317 -1.0322 2.7345
H -0.4263 -3.0017 1.6238
H 1.7621 -1.9089 -0.1293

17
C=Cc1cc(CO)[nH]n1 conformer 2, 0.71 kcal/mol
C 3.3364 0.5611 0.1619
C 2.4189 0.5889 -0.8081
C 1.0047 0.2999 -0.6201
C 0.3052 -0.0586 0.5573
C -1.0010 -0.2111 0.1557
C -2.2455 -0.5776 0.8920
O -3.3078 -0.5821 -0.0509
N -1.0243 0.0485 -1.1679
N 0.1809 0.3618 -1.6686
H 4.3716 0.7857 -0.0450
H 3.0759 0.3141 1.1820
H 2.7024 0.8394 -1.8222
H 0.6988 -0.1874 1.5496
H -2.4318 0.1490 1.6860
H -2.1272 -1.5624 1.3496
H -4.1223 -0.7894 0.4073
H -1.8348 0.0203 -1.7587

17
C=Cc1cc(CO)[nH]n1 conformer 3, 0.94 kcal/mol
C 0.7285 0.2578 -3.4161
C 0.1620 -0.4688 -2.4497
C 0.1804 -0.1208 -1.0319
C -0.3638 -0.8726 0.0361
C -0.1000 -0.1344 1.1678
C -0.3823 -0.3634 2.6138
O -0.8358 0.8155 3.2639
N 0.5571 0.9683 0.7423
N 0.7320 1.0096 -0.5872
H 1.2515 1.1747 -3.1863
H 0.6738 -0.0557 -4.4475
H -0.3557 -1.3867 -2.6983
H -0.8700 -1.8205 -0.0181
H 0.5254 -0.6490 3.1428
H -1.0966 -1.1826 2.7127
H -1.6582 1.0846 2.8485
H 0.8517 1.7439 1.3073

17
C=Cc1cc(CO)[nH]n1 conformer 4, 1.61 kcal/mol
C 3.5276 0.1329 0.4622
C 2.4436 -0.6463 0.4401
C 1.0871 -0.1743 0.1779
C -0.0888 -0.9576 0.1361
C -1.0992 -0.0644 -0.1450
C -2.5719 -0.2248 -0.3193
O -3.1048 1.0589 -0.6122
N -0.5101 1.1428 -0.2519
N 0.8176 1.1111 -0.0618
H 3.4496 1.1952 0.2806
H 4.5037 -0.2829 0.6618
H 2.5398 -1.7093 0.6238
H -0.1768 -2.0188 0.2904
H -2.7748 -0.9257 -1.1326
H -3.0100 -0.6282 0.5967
H -4.0559 0.9838 -0.6911
H -0.9767 2.0076 -0.4555

C=Cc1cc(NC(C)=O)n[nH]1:

| conformer | shape | relative energy (kcal/mol) |
| --- | --- | --- |
| 1 | C1-C2-C3-C4 -179°; C4-C5-N6-C7 -1°; C5-N6-C7-C8 -179° | 0.00 |
| 2 | C1-C2-C3-C4 0°; C4-C5-N6-C7 1°; C5-N6-C7-C8 179° | 0.00 |
| 3 | C1-C2-C3-C4 0°; C4-C5-N6-C7 0°; C5-N6-C7-C8 0° | 3.37 |
| 4 | C1-C2-C3-C4 -1°; C4-C5-N6-C7 -179°; C5-N6-C7-C8 0° | 3.42 |
| 5 | C1-C2-C3-C4 179°; C4-C5-N6-C7 -180°; C5-N6-C7-C8 0° | 3.42 |